Calculated reaction energies (isolated molecules, 298.15 K, ±3 kJ/mol):

reaction: type; reaction enthalpy (kJ/mol)
CCc1cncc(N)c1 + chlorine (ClCl) ⇌ Nc1cncc(CCCl)c1 + hydrogen chloride (Cl): chlorination of a saturated carbon; -120.0
CCc1cncc(SC)c1 + nitric acid (O[N+](=O)[O-]) ⇌ CCc1cncc(SC)c1[N+](=O)[O-] + water (O): nitration of the aromatic ring with nitric acid; -104.3
CCc1cncc([N+](=O)[O-])c1 + methane (C) ⇌ ethane (CC) + Cc1cncc([N+](=O)[O-])c1: exchange of groups with methane; 11.3
CN(C)c1cncc(-c2ccccc2)c1 + nitric acid (O[N+](=O)[O-]) ⇌ CN(C)c1cncc(-c2ccccc2[N+](=O)[O-])c1 + water (O): nitration of the aromatic ring with nitric acid; -111.3